**Computed reaction energies (gas phase, 298.15 K, ±3 kJ/mol)**

reaction: reaction enthalpy (kJ/mol)
O=C(CCCCl)CC(O)CF → C=CCC(=O)CC(O)CF + hydrogen chloride (Cl): 63.4
C=CCC(=O)C=CCF + water (O) → C=CCC(=O)CC(O)CF: -50.7
C=CCC(O)CC(O)(C#N)CF → C=CCC(O)CC(=O)CF + hydrogen cyanide (C#N): 45.5
C=CCC(O)CC(CF)=NO + water (O) → C=CCC(O)CC(=O)CF + hydroxylamine (NO): 40.2
CC#CC(O)CC(O)(CC(C)C)OC → CC#CC(O)CC(=O)CC(C)C + methanol (CO): 19.1
C#CC(O)CC(=O)CC(C)C + ethane (CC) → CC#CC(O)CC(=O)CC(C)C + methane (C): -32.0
CC#CCC(O)CC(O)C#CC → CC#CCC(=O)CC(O)C#CC + hydrogen ([H][H]): 71.0
CC#CCC(O)(C#N)CC(O)C#CC → CC#CCC(=O)CC(O)C#CC + hydrogen cyanide (C#N): 56.7
CC#CCC(=O)CCO + CCC#N → CC#CCC(=O)CC(O)CC#N + methane (C): -26.3
CC#CCC(=O)C=CCC#N + water (O) → CC#CCC(=O)CC(O)CC#N: -52.8
CC#CCC(O)(CC(O)CC(C)=O)OC → CC#CCC(=O)CC(O)CC(C)=O + methanol (CO): 39.2
CC#CCC(=O)CC + CC(=O)CCO → CC#CCC(=O)CC(O)CC(C)=O + methane (C): -28.5
CC(=O)C(O)CC(O)(C#N)CC=O → CC(=O)C(O)CC(=O)CC=O + hydrogen cyanide (C#N): 54.5
CN=CCC(=O)CC(O)C(C)=O + water (O) → CC(=O)C(O)CC(=O)CC=O + methylamine (CN): 27.3
CC(=O)C=CC(=O)CCCO + water (O) → CC(=O)C(O)CC(=O)CCCO: -53.7
CC(=O)C(O)CC(O)CCCO → CC(=O)C(O)CC(=O)CCCO + hydrogen ([H][H]): 60.2
CC(O)(C#N)C(O)CC(=O)CCO → CC(=O)C(O)CC(=O)CCO + hydrogen cyanide (C#N): 41.7
CC(=O)C(O)C(Cl)C(=O)CCO + hydrogen chloride (Cl) → CC(=O)C(O)CC(=O)CCO + chlorine (ClCl): 102.7
CC(O)(C#N)CC(=O)CC(O)CF → CC(=O)CC(=O)CC(O)CF + hydrogen cyanide (C#N): 51.4
CN=C(CC(C)=O)CC(O)CF + water (O) → CC(=O)CC(=O)CC(O)CF + methylamine (CN): 5.6
CC(O)(C#N)CC(=O)CC(O)c1ccccc1 → CC(=O)CC(=O)CC(O)c1ccccc1 + hydrogen cyanide (C#N): 49.5
COC(O)(CC(C)=O)CC(O)c1ccccc1 → CC(=O)CC(=O)CC(O)c1ccccc1 + methanol (CO): 38.9
CC(CC(=O)CC(O)c1cccs1)=NO + water (O) → CC(=O)CC(=O)CC(O)c1cccs1 + hydroxylamine (NO): 47.4
CC(=O)CC(O)(C#N)CC(O)c1cccs1 → CC(=O)CC(=O)CC(O)c1cccs1 + hydrogen cyanide (C#N): 53.6